Calculated bonds broken and formed (gas phase, 298.15 K, bond dissociation enthalpies in kJ/mol, ±3 kJ/mol):

FC(F)(F)c1ccc(C2C=COC=C2)cc1 + ClCl -> Cl + FC(F)(F)c1ccc(C2C=COC=C2)cc1Cl
Broken: H-C in FC(F)(F)c1ccc(C2C=COC=C2)cc1 476, Cl-Cl in ClCl 242
Formed: H-Cl in Cl 431, C-Cl in FC(F)(F)c1ccc(C2C=COC=C2)cc1Cl 397
ΔH = 718 - 828 = -110 kJ/mol